Computed heats of reaction (isolated molecules, 298.15 K, ±0.8 kcal/mol):

| reaction | reaction enthalpy (kcal/mol) |
| --- | --- |
| C=CC(Cl)Oc1cccc(CO)c1 + Cl → C=CCOc1cccc(CO)c1 + ClCl | 31.1 |
| CCCOc1cccc(CO)c1 → C=CCOc1cccc(CO)c1 + [H][H] | 31.8 |
| C=CCOc1cccc(C(O)Cl)c1 + Cl → C=CCOc1cccc(CO)c1 + ClCl | 33.0 |
| C=C + CCOc1cccc(CO)c1 → C=CCOc1cccc(CO)c1 + C | -3.3 |
| CC(Br)COc1cccc(CO)c1 → C=CCOc1cccc(CO)c1 + Br | 20.3 |
| OCc1cccc(OCC(Br)CBr)c1 → C=CCOc1cccc(CO)c1 + BrBr | 29.8 |
| C=CCOc1cccc(CO)c1Cl + Cl → C=CCOc1cccc(CO)c1 + ClCl | 28.2 |
| C=CC + COc1cccc(CO)c1 → C=CCOc1cccc(CO)c1 + C | -3.9 |
| Nc1cccc(OCC2CC=CCC2)c1 → C=CCOc1cccc(N)c1 + C=CC=C | 41.3 |
| CCCOc1cccc(N)c1 → C=CCOc1cccc(N)c1 + [H][H] | 31.8 |
| Nc1cccc(OCCCO)c1 → C=CCOc1cccc(N)c1 + O | 11.1 |
| C=CCOc1cc(N)cc([N+](=O)[O-])c1 + O → C=CCOc1cccc(N)c1 + O[N+](=O)[O-] | 31.4 |
| CC(Cl)COc1cccc(N)c1 → C=CCOc1cccc(N)c1 + Cl | 18.5 |
| Nc1cccc(OCCCCl)c1 → C=CCOc1cccc(N)c1 + Cl | 16.6 |
| CC(Br)COc1cccc(N)c1 → C=CCOc1cccc(N)c1 + Br | 20.5 |
| C=CCOc1cc(N)ccc1[N+](=O)[O-] + O → C=CCOc1cccc(N)c1 + O[N+](=O)[O-] | 27.0 |
| C=C + CCOc1cccc(OC(C)=O)c1 → C=CCOc1cccc(OC(C)=O)c1 + C | -3.3 |
| CCCOc1cccc(OC(C)=O)c1 → C=CCOc1cccc(OC(C)=O)c1 + [H][H] | 31.9 |
| C=CCOc1cccc(O)c1 + CC(=O)O → C=CCOc1cccc(OC(C)=O)c1 + O | 2.2 |
| CC(=O)Oc1cccc(OCCCO)c1 → C=CCOc1cccc(OC(C)=O)c1 + O | 10.6 |
| C=CCOc1ccc([N+](=O)[O-])c(OC(C)=O)c1 + O → C=CCOc1cccc(OC(C)=O)c1 + O[N+](=O)[O-] | 27.6 |
| CC(=O)Oc1cccc(OCC(C)Cl)c1 → C=CCOc1cccc(OC(C)=O)c1 + Cl | 18.4 |
| C=CC(Cl)Oc1cccc(OC(C)=O)c1 + Cl → C=CCOc1cccc(OC(C)=O)c1 + ClCl | 31.7 |
| C=CCOc1cc(OC(C)=O)ccc1Cl + Cl → C=CCOc1cccc(OC(C)=O)c1 + ClCl | 27.6 |
| CS(=O)(=O)c1cccc(OCCCBr)c1 → C=CCOc1cccc(S(C)(=O)=O)c1 + Br | 17.9 |
| CC(Cl)COc1cccc(S(C)(=O)=O)c1 → C=CCOc1cccc(S(C)(=O)=O)c1 + Cl | 18.0 |
| CC(Br)COc1cccc(S(C)(=O)=O)c1 → C=CCOc1cccc(S(C)(=O)=O)c1 + Br | 19.9 |
| CC(O)COc1cccc(S(C)(=O)=O)c1 → C=CCOc1cccc(S(C)(=O)=O)c1 + O | 14.6 |
| C=CCOc1cccc(S(C)(=O)=O)c1Cl + Cl → C=CCOc1cccc(S(C)(=O)=O)c1 + ClCl | 23.4 |
| C=C + CCOc1cccc(S(C)(=O)=O)c1 → C=CCOc1cccc(S(C)(=O)=O)c1 + C | -3.2 |
| C=CCOc1ccc(Cl)c(S(C)(=O)=O)c1 + Cl → C=CCOc1cccc(S(C)(=O)=O)c1 + ClCl | 25.4 |
| C=CCOc1cccc(S(C)(=O)=O)c1[N+](=O)[O-] + O → C=CCOc1cccc(S(C)(=O)=O)c1 + O[N+](=O)[O-] | 20.3 |